Computed bonds broken and formed (isolated molecules, 298.15 K, bond dissociation enthalpies in kJ/mol, ±3 kJ/mol)

CCc1ccc2c(Br)c[nH]c2c1 + hydrogen ([H][H]) -> methane (C) + Cc1ccc2c(Br)c[nH]c2c1; broken C-C in CCc1ccc2c(Br)c[nH]c2c1 320.9, H-H in hydrogen ([H][H]) 435.4; formed C-H in methane (C) 438.0, C-H in Cc1ccc2c(Br)c[nH]c2c1 371.5; ΔH 756.3 - 809.5 = -53.2 kJ/mol

CCc1ccc2c(C(=O)O)c[nH]c2c1 + ammonia (N) -> CCc1ccc2c(N)c[nH]c2c1 + formic acid (O=CO); broken C-C in CCc1ccc2c(C(=O)O)c[nH]c2c1 488.9, N-H in ammonia (N) 448.6; formed C-N in CCc1ccc2c(N)c[nH]c2c1 445.0, C-H in formic acid (O=CO) 411.6; ΔH 937.5 - 856.6 = 80.9 kJ/mol

CCc1ccc2c(C(C)(C)C)c[nH]c2c1 + hydrogen fluoride (F) -> fluoromethane (CF) + Cc1ccc2c(C(C)(C)C)c[nH]c2c1; broken C-C in CCc1ccc2c(C(C)(C)C)c[nH]c2c1 320.2, F-H in hydrogen fluoride (F) 570.3; formed C-F in fluoromethane (CF) 461.5, C-H in Cc1ccc2c(C(C)(C)C)c[nH]c2c1 370.7; ΔH 890.5 - 832.2 = 58.3 kJ/mol